## Computed reaction enthalpies from bond strengths (gas phase, 298.15 K, bond dissociation enthalpies in kJ/mol, ±2 kJ/mol)

CC(=O)Oc1nc(C(F)(F)F)c[nH]1 + [H][H] -> FC(F)F + CC(=O)Oc1ncc[nH]1
Broken: C-C in CC(=O)Oc1nc(C(F)(F)F)c[nH]1 485.5, H-H in [H][H] 435.4
Formed: C-H in FC(F)F 446.1, C-H in CC(=O)Oc1ncc[nH]1 494.1
ΔH = 920.9 - 940.2 = -19.3 kJ/mol

N#CCNC(=O)c1cccc(Cl)c1 + C -> CCNC(=O)c1cccc(Cl)c1 + C#N
Broken: C-C in N#CCNC(=O)c1cccc(Cl)c1 457.8, C-H in C 438.0
Formed: C-C in CCNC(=O)c1cccc(Cl)c1 349.1, C-H in C#N 528.3
ΔH = 895.8 - 877.4 = 18.4 kJ/mol

O=[N+]([O-])c1ccnnn1 + N -> Nc1ccnnn1 + O=[NH+][O-]
Broken: C-N in O=[N+]([O-])c1ccnnn1 255.0, N-H in N 448.6
Formed: C-N in Nc1ccnnn1 450.0, N-H in O=[NH+][O-] 294.5
ΔH = 703.6 - 744.5 = -40.9 kJ/mol

CCN1CCC(OC(C)=O)C1 + O -> CC(=O)OO + CCN1CCCC1
Broken: O-C in CCN1CCC(OC(C)=O)C1 370.3, O-H in O 496.4
Formed: O-O in CC(=O)OO 191.6, C-H in CCN1CCCC1 407.7
ΔH = 866.7 - 599.3 = 267.4 kJ/mol